Computed vibrations (gas phase, harmonic)

Cc1c(C#N)ccc(CN)c1/C=N\O/C=N\[C@H]1CCCN1, C15H19N5O:

Harmonic vibrations (cm^-1): 19, 40, 52, 59, 81, 87, 96, 120, 124, 135, 148, 160, 191, 212, 233, 255, 287, 312, 344, 352, 381, 395, 414, 450, 470, 486, 513, 521, 556, 575, 593, 639, 651, 685, 702, 712, 749, 794, 826, 855, 859, 874, 886, 907, 922, 929, 933, 943, 962, 971, 984, 992, 1000, 1009, 1057, 1069, 1071, 1095, 1122, 1128, 1151, 1185, 1195, 1214, 1225, 1231, 1252, 1256, 1268, 1307, 1311, 1332, 1334, 1345, 1351, 1365, 1373, 1387, 1421, 1426, 1451, 1456, 1486, 1489, 1499, 1502, 1509, 1521, 1536, 1617, 1638, 1672, 1678, 1724, 2276, 3022, 3028, 3038, 3040, 3060, 3065, 3070, 3083, 3104, 3124, 3138, 3146, 3162, 3186, 3202, 3220, 3432, 3575, 3580
Zero-point energy: 207.6 kcal/mol
Entropy at 298.15 K (vibrations below 60 cm^-1 counted as 60): 612.8 J/(mol K)
Rotational constants (GHz): 0.488, 0.192, 0.183

COc1ccc(C#N)cc1S(C)(=O)=O, C9H9NO3S:

Harmonic vibrations (cm^-1): 57, 73, 98, 114, 138, 158, 199, 219, 253, 265, 278, 320, 332, 360, 404, 450, 478, 516, 521, 539, 604, 609, 687, 727, 747, 789, 837, 893, 952, 976, 980, 982, 1062, 1096, 1173, 1181, 1186, 1213, 1225, 1291, 1309, 1327, 1350, 1381, 1433, 1457, 1469, 1480, 1509, 1515, 1534, 1612, 1652, 2282, 3037, 3064, 3114, 3167, 3173, 3188, 3206, 3215, 3232
Zero-point energy: 106.8 kcal/mol
Entropy at 298.15 K (vibrations below 60 cm^-1 counted as 60): 480.5 J/(mol K)
Rotational constants (GHz): 0.877, 0.497, 0.342

CN(C)c1cccnc1P(C)C, C9H15N2P:

Harmonic vibrations (cm^-1): 52, 69, 94, 130, 153, 182, 204, 218, 243, 248, 274, 299, 304, 341, 371, 411, 488, 503, 561, 585, 665, 693, 734, 769, 798, 821, 832, 887, 923, 945, 966, 971, 988, 1074, 1080, 1099, 1121, 1155, 1184, 1192, 1215, 1262, 1272, 1305, 1327, 1351, 1441, 1446, 1458, 1463, 1467, 1472, 1482, 1484, 1490, 1504, 1507, 1529, 1603, 1615, 2961, 2969, 3031, 3038, 3078, 3086, 3117, 3126, 3128, 3142, 3143, 3146, 3174, 3195, 3209
Zero-point energy: 142.8 kcal/mol
Entropy at 298.15 K (vibrations below 60 cm^-1 counted as 60): 474.3 J/(mol K)
Rotational constants (GHz): 1.003, 0.800, 0.522

CSCNC(=O)CCF, C5H10FNOS:

Harmonic vibrations (cm^-1): 35, 58, 78, 96, 134, 183, 203, 252, 315, 346, 440, 463, 527, 616, 703, 720, 766, 833, 888, 951, 983, 1000, 1042, 1060, 1081, 1124, 1208, 1266, 1275, 1281, 1332, 1367, 1393, 1421, 1465, 1471, 1475, 1494, 1517, 1549, 1750, 3052, 3060, 3078, 3080, 3114, 3142, 3146, 3149, 3152, 3635
Zero-point energy: 96.9 kcal/mol
Entropy at 298.15 K (vibrations below 60 cm^-1 counted as 60): 432.9 J/(mol K)
Rotational constants (GHz): 2.147, 0.821, 0.699

C1C[C@H]2C[C@H]3OCC[C@@]23C1, C9H14O:

Harmonic vibrations (cm^-1): 131, 141, 191, 217, 316, 408, 441, 470, 563, 610, 628, 697, 754, 790, 836, 847, 865, 906, 920, 932, 969, 982, 1003, 1020, 1039, 1066, 1091, 1111, 1139, 1157, 1183, 1189, 1205, 1233, 1240, 1246, 1253, 1269, 1289, 1307, 1313, 1323, 1332, 1353, 1396, 1427, 1483, 1489, 1504, 1511, 1518, 1530, 2997, 3010, 3051, 3058, 3061, 3068, 3087, 3090, 3094, 3102, 3105, 3115, 3121, 3151
Zero-point energy: 135.7 kcal/mol
Entropy at 298.15 K (vibrations below 60 cm^-1 counted as 60): 367.3 J/(mol K)
Rotational constants (GHz): 2.515, 1.238, 1.040

C1C[C@H]2C[C@@H]3OCC[C@]23C1, C9H14O:

Harmonic vibrations (cm^-1): 95, 211, 223, 232, 352, 364, 417, 444, 570, 619, 639, 666, 788, 820, 840, 867, 892, 910, 921, 946, 971, 982, 992, 1011, 1033, 1068, 1081, 1108, 1136, 1166, 1185, 1194, 1215, 1242, 1244, 1252, 1263, 1279, 1294, 1316, 1324, 1340, 1347, 1360, 1367, 1392, 1470, 1484, 1486, 1494, 1511, 1526, 2999, 3027, 3036, 3039, 3047, 3054, 3074, 3084, 3087, 3089, 3102, 3105, 3118, 3122
Zero-point energy: 135.7 kcal/mol
Entropy at 298.15 K (vibrations below 60 cm^-1 counted as 60): 365.1 J/(mol K)
Rotational constants (GHz): 2.628, 1.212, 1.076